Enthalpies of isomers (calculated, gas phase, 298.15 K, from a machine-learned potential, ±1.2 kJ/mol)

C4H7NOSi

{"isomer": "CC(=O)C[SiH2]C#N", "enthalpy_above_the_lowest_of_these_kj_per_mol": 0.0}
{"isomer": "C#C[SiH2]CC(N)=O", "enthalpy_above_the_lowest_of_these_kj_per_mol": 83.7}
{"isomer": "Nc1ccc([SiH3])o1", "enthalpy_above_the_lowest_of_these_kj_per_mol": 84.3}
{"isomer": "N#C[C@H]([SiH3])CC=O", "enthalpy_above_the_lowest_of_these_kj_per_mol": 88.7}
{"isomer": "N#CCC[SiH2]C=O", "enthalpy_above_the_lowest_of_these_kj_per_mol": 99.3}
{"isomer": "N#CC[SiH2][C@H]1CO1", "enthalpy_above_the_lowest_of_these_kj_per_mol": 158.7}
{"isomer": "C#CC[C@H]([SiH3])N=O", "enthalpy_above_the_lowest_of_these_kj_per_mol": 426.3}
{"isomer": "C#C[C@H](C[SiH3])N=O", "enthalpy_above_the_lowest_of_these_kj_per_mol": 430.8}

C14H19N

{"isomer": "C=C(C)[C@H]1CC[C@@H](c2ccc(N)cc2)C1", "enthalpy_above_the_lowest_of_these_kj_per_mol": 0.0}
{"isomer": "C=C(C)[C@H]1CC[C@H](c2ccc(N)cc2)C1", "enthalpy_above_the_lowest_of_these_kj_per_mol": 0.7}